Tautomeric equilibria (computed, isolated molecules, 298.15 K, from a machine-learned potential, ±0.5 kcal/mol)

tautomer A: tautomer B; ΔH (A to B) (kcal/mol); ΔG (A to B) (kcal/mol); B at equilibrium (%)
CC(C)(C)C1CC(=O)OC1=O: CC(C)(C)c1cc(O)oc1O; 37.3; 35.9; <1
CC(C)(C)C1CC(=O)OC1=O: CC(C)(C)C1=C(O)OC(=O)C1; 21.1; 20.6; <1
CC(C)(C)C1CC(=O)OC1=O: CC(C)(C)C1C=C(O)OC1=O; 20.4; 20.0; <1
NC(=O)N1CCN(C(N)=O)CC1: N=C(O)N1CCN(C(N)=O)CC1; 15.3; 15.3; <1
NC(=O)N1CCN(C(N)=O)CC1: N=C(O)N1CCN(C(=N)O)CC1; 30.3; 30.3; <1
N#CCOC(=O)C(N)CO: N#CCOC(O)=C(N)CO; 20.3; 20.9; <1
N#CCOC(=O)C(N)CO: N#CCOC(O)C(=N)CO; 18.1; 17.8; <1
N#CCOC(=O)C(N)CO: N#CCOC(O)C(N)=CO; 18.0; 17.8; <1
N#CCOC(=O)C(N)CO: N#CCOC(O)C(N)C=O; 13.2; 13.1; <1
C=COC(=O)CC(N)=O: C=COC(=O)CC(=N)O; 12.7; 12.8; <1
C=COC(=O)CC(N)=O: C=COC(O)=CC(N)=O; 9.1; 9.4; <1
C=COC(=O)CC(N)=O: C=COC(O)=CC(=N)O; 26.6; 27.7; <1
C=COC(=O)CC(N)=O: C=COC(=O)C=C(N)O; 6.0; 6.9; <1
CC(=O)Oc1ccc(-c2ccccc2)[nH]1: C=C(O)Oc1ccc(-c2ccccc2)[nH]1; 25.8; 26.2; <1
C#CCC=CC=CC(=O)O: C#CC=CC=CC=C(O)O; 18.2; 17.9; <1
C#CCC=CC=CC(=O)O: C#CC=CC=CCC(=O)O; -0.8; -0.9; 81